Reaction thermochemistry, computed (gas phase, 298.15 K, ±0.4 to 1 kcal/mol)

reaction: type, ΔH (kcal/mol), Gibbs energy of reaction (kcal/mol)
- C=CC(=C)OC + O (water) -> C=CC(CO)OC: addition of water to the C=C bond, -2.0, 8.4
- C=CC(=C)OC + [H][H] (hydrogen) -> C=CC(C)OC: hydrogenation of the C=C bond, -22.5, -14.6
- C=CC(=C)OC + Cl (hydrogen chloride) -> C=C(CCCl)OC: addition of hydrogen chloride to the C=C bond, -12.6, -2.3
- C=CC(=C)OC + O (water) -> C=C(OC)C(C)O: addition of water to the C=C bond, -9.1, 2.1
- C=CC(=C)OC + C=CC=C (1,3-butadiene) -> C=C(OC)C1CC=CCC1: Diels-Alder reaction with 1,3-butadiene, -37.2, -22.9
- C=CC(=C)OC + Cl (hydrogen chloride) -> C=CC(C)(Cl)OC: addition of hydrogen chloride to the C=C bond, -11.8, -1.5
- C=CC(=C)OC + ClCl (chlorine) -> C=CC(=C)OCCl + Cl (hydrogen chloride): chlorination of a saturated carbon, -29.6, -29.1
- C=CC(=C)OC + BrBr (bromine) -> C=CC(Br)(CBr)OC: addition of bromine to the C=C bond, -22.9, -11.8
- CC(C)N1CCN(C(C)(C)C)CC1 + C (methane) -> CC (ethane) + CC(C)N1CCN(C(C)C)CC1: exchange of groups with methane, 3.6, 2.1
- CC(C)N1CCN(C(C)(C)C)CC1 + C (methane) -> CC (ethane) + CCN1CCN(C(C)(C)C)CC1: exchange of groups with methane, 3.4, 2.2
- CC(C)N1CCN(C(C)(C)C)CC1 + ClCl (chlorine) -> CC(C)N1CCN(C(C)(C)C)C(Cl)C1 + Cl (hydrogen chloride): chlorination of a saturated carbon, -35.7, -34.8
- CC(C)N1CCN(C(C)(C)C)CC1 + ClCl (chlorine) -> CC(C)N1CCN(C(C)(C)CCl)CC1 + Cl (hydrogen chloride): chlorination of a saturated carbon, -27.9, -27.1
- COCCSSCCCO + C (methane) -> CCSSCCCO + COC (dimethyl ether): exchange of groups with methane, 8.1, 5.1
- COCCSSCCCO -> C=CCSSCCOC + O (water): loss of water, 11.0, -1.3
- COCCSSCCCO + ClCl (chlorine) -> OCCCSSCCOCCl + Cl (hydrogen chloride): chlorination of a saturated carbon, -29.3, -30.0
- COCCSSCCCO -> COCCSSCCC=O + [H][H] (hydrogen): loss of hydrogen from the alcohol, 19.6, 9.7
- COCCSSCCCO + C (methane) -> CCCO (1-propanol) + COCCSSC: exchange of groups with methane, 7.0, 2.4
- COCCSSCCCO + ClCl (chlorine) -> COCCSSCC(Cl)CO + Cl (hydrogen chloride): chlorination of a saturated carbon, -27.3, -27.6
- COCCSSCCCO + [H][H] (hydrogen) -> COCCS + OCCCS: cleavage of the disulfide with hydrogen, -1.9, -7.6
- CN(CCl)C(=O)CF + ClCl (chlorine) -> CN(C(=O)CF)C(Cl)Cl + Cl (hydrogen chloride): chlorination of a saturated carbon, -25.0, -24.0
- CN(CCl)C(=O)CF + O (water) -> CN(CO)C(=O)CF + Cl (hydrogen chloride): exchange of chlorine for hydroxyl, 1.9, 2.7
- CN(CCl)C(=O)CF + C (methane) -> CCF + CN(C=O)CCl: exchange of groups with methane, 1.7, -0.4
- CN(CCl)C(=O)CF + C (methane) -> CC(=O)N(C)CCl + CF (fluoromethane): exchange of groups with methane, 0.6, -0.8
- CN(CCl)C(=O)CF + O (water) -> CNCCl + O=C(O)CF: hydrolysis of the C(=O)-N bond, 2.8, 1.5
- CN(CCl)C(=O)CF + ClCl (chlorine) -> CN(CCl)C(=O)C(F)Cl + Cl (hydrogen chloride): chlorination of a saturated carbon, -27.6, -26.7
- O=C(O)COc1cccc(S)c1 + CN (methylamine) -> CNC(=O)COc1cccc(S)c1 + O (water): condensation of the acid with methylamine, -10.7, -10.1
- O=C(O)COc1cccc(S)c1 -> COc1cccc(S)c1 + O=C=O (carbon dioxide): loss of carbon dioxide, -9.1, -20.1
- O=C(O)COc1cccc(S)c1 + ClCl (chlorine) -> O=C(O)COc1cccc(S)c1Cl + Cl (hydrogen chloride): chlorination of the aromatic ring, -27.4, -26.6
- O=C(O)COc1cccc(S)c1 + ClCl (chlorine) -> O=C(O)COc1cc(S)cc(Cl)c1 + Cl (hydrogen chloride): chlorination of the aromatic ring, -29.2, -28.7
- O=C(O)COc1cccc(S)c1 + C (methane) -> CCOc1cccc(S)c1 + O=CO (formic acid): exchange of groups with methane, 4.2, 1.6
- O=C(O)COc1cccc(S)c1 + C (methane) -> CC(=O)O (acetic acid) + COc1cccc(S)c1: exchange of groups with methane, 0.0, -3.0
- O=C(O)COc1cccc(S)c1 + O[N+](=O)[O-] (nitric acid) -> O=C(O)COc1ccc([N+](=O)[O-])c(S)c1 + O (water): nitration of the aromatic ring with nitric acid, -28.3, -26.3
- O=C(O)COc1cccc(S)c1 + O[N+](=O)[O-] (nitric acid) -> O=C(O)COc1cc(S)cc([N+](=O)[O-])c1 + O (water): nitration of the aromatic ring with nitric acid, -30.3, -28.8
- ON=Cc1nc[nH]n1 + ClCl (chlorine) -> ON=Cc1n[nH]c(Cl)n1 + Cl (hydrogen chloride): chlorination of the aromatic ring, -25.8, -26.0
- ON=Cc1nc[nH]n1 + [H][H] (hydrogen) -> ONCc1nc[nH]n1: hydrogenation of the C=N bond, -15.1, -7.5
- ON=Cc1nc[nH]n1 + O[N+](=O)[O-] (nitric acid) -> O=[N+]([O-])c1nc(C=NO)n[nH]1 + O (water): nitration of the aromatic ring with nitric acid, -21.1, -20.5
- NC(=O)CNC(=O)C(CC(=O)O)C1CC1 + CN (methylamine) -> CNC(=O)CC(C(=O)NCC(N)=O)C1CC1 + O (water): condensation of the acid with methylamine, -7.3, -5.9
- NC(=O)CNC(=O)C(CC(=O)O)C1CC1 + C (methane) -> CC(=O)O (acetic acid) + CC(C(=O)NCC(N)=O)C1CC1: exchange of groups with methane, 4.6, 1.8
- NC(=O)CNC(=O)C(CC(=O)O)C1CC1 + [H][H] (hydrogen) -> CC(C)C(CC(=O)O)C(=O)NCC(N)=O: opening of the three-membered ring with hydrogen, -36.9, -28.8
- NC(=O)CNC(=O)C(CC(=O)O)C1CC1 + O (water) -> NCC(N)=O + O=C(O)CC(C(=O)O)C1CC1: hydrolysis of the C(=O)-N bond, 8.4, 5.9
- NC(=O)CNC(=O)C(CC(=O)O)C1CC1 + [H][H] (hydrogen) -> CCCC(CC(=O)O)C(=O)NCC(N)=O: opening of the three-membered ring with hydrogen, -35.0, -26.8
- NC(=O)CNC(=O)C(CC(=O)O)C1CC1 + CO (methanol) -> COC(=O)CC(C(=O)NCC(N)=O)C1CC1 + O (water): esterification with methanol, -4.8, -3.2
- NC(=O)CNC(=O)C(CC(=O)O)C1CC1 + C (methane) -> CCNC(=O)C(CC(=O)O)C1CC1 + NC=O (formamide): exchange of groups with methane, 10.8, 8.1
- NC(=O)CNC(=O)C(CC(=O)O)C1CC1 + ClCl (chlorine) -> NC(=O)CNC(=O)C(C1CC1)C(Cl)C(=O)O + Cl (hydrogen chloride): chlorination of a saturated carbon, -24.1, -23.2
- O=C(CCc1ccccc1)NCC1CC1 + ClCl (chlorine) -> O=C(CCc1ccccc1)NCC1(Cl)CC1 + Cl (hydrogen chloride): chlorination of a saturated carbon, -30.4, -29.5
- O=C(CCc1ccccc1)NCC1CC1 + C (methane) -> CCCc1ccccc1 + O=CNCC1CC1: exchange of groups with methane, 10.8, 7.3
- O=C(CCc1ccccc1)NCC1CC1 + [H][H] (hydrogen) -> CC(C)CNC(=O)CCc1ccccc1: opening of the three-membered ring with hydrogen, -38.7, -30.5
- O=C(CCc1ccccc1)NCC1CC1 + O[N+](=O)[O-] (nitric acid) -> O=C(CCc1ccc([N+](=O)[O-])cc1)NCC1CC1 + O (water): nitration of the aromatic ring with nitric acid, -31.2, -29.4
- O=C(CCc1ccccc1)NCC1CC1 + ClCl (chlorine) -> O=C(CCc1ccc(Cl)cc1)NCC1CC1 + Cl (hydrogen chloride): chlorination of the aromatic ring, -29.4, -28.6
- O=C(CCc1ccccc1)NCC1CC1 + ClCl (chlorine) -> O=C(CCc1cccc(Cl)c1)NCC1CC1 + Cl (hydrogen chloride): chlorination of the aromatic ring, -30.7, -29.7
- O=C(CCc1ccccc1)NCC1CC1 + [H][H] (hydrogen) -> CCCCNC(=O)CCc1ccccc1: opening of the three-membered ring with hydrogen, -35.8, -28.2
- O=C(CCc1ccccc1)NCC1CC1 + C (methane) -> CCC(=O)NCC1CC1 + Cc1ccccc1 (toluene): exchange of groups with methane, 5.1, 1.1